# Vibrations (computed, gas phase, harmonic)

## CCOc1cccc(CC[C@@H]2C[C@@H]3COCC[C@@]3(CNO)CN2)c1, C19H30N2O3

Harmonic vibrations (cm^-1): 25, 42, 47, 74, 90, 103, 110, 121, 129, 154, 174, 184, 192, 236, 249, 255, 265, 272, 301, 306, 308, 326, 348, 362, 377, 397, 413, 453, 454, 457, 475, 510, 523, 545, 561, 568, 594, 618, 627, 661, 709, 736, 741, 782, 803, 837, 839, 848, 875, 886, 896, 907, 915, 925, 937, 946, 968, 973, 981, 983, 1000, 1014, 1022, 1028, 1056, 1064, 1087, 1095, 1100, 1111, 1120, 1130, 1143, 1151, 1152, 1157, 1186, 1187, 1191, 1194, 1197, 1217, 1222, 1237, 1242, 1261, 1271, 1290, 1302, 1305, 1310, 1324, 1326, 1339, 1347, 1352, 1364, 1369, 1374, 1380, 1392, 1398, 1400, 1403, 1409, 1426, 1431, 1433, 1441, 1474, 1481, 1483, 1486, 1494, 1496, 1496, 1498, 1507, 1508, 1511, 1524, 1526, 1532, 1534, 1634, 1664, 2896, 2937, 2966, 2971, 3001, 3006, 3014, 3020, 3024, 3031, 3033, 3050, 3058, 3063, 3065, 3074, 3089, 3093, 3096, 3104, 3131, 3132, 3138, 3173, 3188, 3192, 3222, 3449, 3500, 3733
Zero-point energy: 1259.9 kJ/mol
Entropy at 298.15 K (vibrations below 60 cm^-1 counted as 60): 642.7 J/(mol K)
Rotational constants (GHz): 0.312, 0.187, 0.150

## CCOc1cccc(CC[C@@H]2C[C@@H]3COCC[C@]3(CNO)CN2)c1, C19H30N2O3

Harmonic vibrations (cm^-1): 12, 20, 30, 66, 72, 87, 110, 117, 136, 149, 173, 188, 191, 207, 237, 246, 259, 287, 307, 316, 341, 345, 368, 387, 405, 424, 430, 447, 457, 463, 475, 515, 534, 550, 575, 592, 600, 637, 679, 708, 726, 738, 754, 791, 804, 834, 840, 856, 863, 876, 894, 898, 900, 913, 926, 948, 955, 969, 979, 988, 1009, 1013, 1016, 1023, 1029, 1046, 1070, 1080, 1090, 1095, 1099, 1116, 1134, 1142, 1152, 1158, 1164, 1178, 1179, 1189, 1194, 1203, 1227, 1236, 1254, 1262, 1268, 1295, 1300, 1310, 1312, 1319, 1322, 1334, 1344, 1353, 1357, 1361, 1366, 1371, 1382, 1395, 1403, 1404, 1406, 1415, 1428, 1434, 1446, 1470, 1477, 1478, 1483, 1486, 1493, 1494, 1499, 1501, 1509, 1511, 1514, 1526, 1536, 1576, 1643, 1649, 2981, 2982, 2984, 2998, 3010, 3013, 3023, 3027, 3032, 3040, 3050, 3053, 3053, 3060, 3061, 3074, 3083, 3086, 3089, 3105, 3110, 3134, 3140, 3174, 3192, 3203, 3210, 3489, 3516, 3518
Zero-point energy: 1259.7 kJ/mol
Entropy at 298.15 K (vibrations below 60 cm^-1 counted as 60): 646.0 J/(mol K)
Rotational constants (GHz): 0.339, 0.132, 0.115

## CCOc1cccc(CC[C@@H]2C[C@H]3COCC[C@@]3(CNO)CN2)c1, C19H30N2O3

Harmonic vibrations (cm^-1): 7, 25, 33, 59, 61, 68, 96, 110, 125, 154, 163, 172, 190, 194, 207, 222, 235, 254, 286, 308, 328, 338, 354, 373, 379, 383, 423, 449, 455, 462, 480, 489, 500, 535, 562, 572, 586, 600, 615, 676, 703, 731, 750, 762, 796, 817, 818, 836, 850, 859, 867, 887, 895, 896, 921, 940, 950, 962, 988, 1000, 1013, 1013, 1017, 1039, 1058, 1068, 1078, 1085, 1090, 1099, 1107, 1113, 1124, 1135, 1153, 1171, 1175, 1180, 1182, 1189, 1205, 1210, 1224, 1250, 1251, 1269, 1277, 1293, 1296, 1312, 1320, 1326, 1332, 1334, 1339, 1344, 1355, 1364, 1365, 1370, 1384, 1394, 1399, 1402, 1408, 1410, 1413, 1423, 1428, 1473, 1476, 1482, 1485, 1487, 1493, 1494, 1496, 1500, 1503, 1508, 1511, 1519, 1529, 1531, 1643, 1651, 2985, 2993, 3001, 3005, 3010, 3017, 3020, 3022, 3027, 3043, 3046, 3048, 3051, 3062, 3072, 3077, 3083, 3090, 3092, 3106, 3107, 3126, 3139, 3184, 3193, 3206, 3212, 3495, 3498, 3828
Zero-point energy: 1257.1 kJ/mol
Entropy at 298.15 K (vibrations below 60 cm^-1 counted as 60): 664.7 J/(mol K)
Rotational constants (GHz): 0.457, 0.086, 0.076

## CN(C)c1nc(Br)nnc1OC(=O)c1cc(NN)c(NN)cc1O, C12H15BrN8O3

Harmonic vibrations (cm^-1): 18, 21, 29, 57, 76, 82, 89, 91, 109, 120, 124, 153, 159, 171, 187, 200, 209, 219, 249, 266, 298, 316, 330, 353, 368, 378, 396, 409, 417, 427, 464, 474, 494, 519, 540, 585, 609, 644, 666, 672, 680, 697, 724, 748, 750, 769, 782, 795, 800, 857, 860, 899, 901, 917, 953, 1006, 1015, 1064, 1093, 1115, 1129, 1134, 1158, 1166, 1177, 1219, 1230, 1235, 1249, 1272, 1292, 1309, 1318, 1329, 1336, 1378, 1407, 1435, 1452, 1460, 1480, 1491, 1497, 1501, 1508, 1511, 1517, 1531, 1551, 1556, 1629, 1643, 1672, 1690, 1693, 1730, 3036, 3040, 3107, 3119, 3170, 3180, 3217, 3241, 3449, 3460, 3473, 3534, 3560, 3569, 3598
Zero-point energy: 777.9 kJ/mol
Entropy at 298.15 K (vibrations below 60 cm^-1 counted as 60): 679.2 J/(mol K)
Rotational constants (GHz): 0.488, 0.074, 0.071

## CC(=O)O[C@@H]1CCC[C@@H](C=O)C1, C9H14O3

Harmonic vibrations (cm^-1): 44, 56, 67, 89, 103, 157, 196, 230, 266, 309, 348, 401, 424, 464, 489, 605, 632, 659, 711, 783, 836, 858, 870, 907, 948, 961, 971, 987, 1049, 1060, 1067, 1072, 1085, 1128, 1153, 1175, 1225, 1269, 1285, 1301, 1306, 1330, 1365, 1376, 1380, 1388, 1404, 1410, 1417, 1427, 1478, 1480, 1488, 1488, 1494, 1505, 1778, 1796, 2908, 3010, 3020, 3035, 3040, 3055, 3065, 3074, 3090, 3100, 3106, 3108, 3140, 3181
Zero-point energy: 583.1 kJ/mol
Entropy at 298.15 K (vibrations below 60 cm^-1 counted as 60): 461.4 J/(mol K)
Rotational constants (GHz): 1.703, 0.534, 0.481

## COC(CCC#N)(OC)OC, C7H13NO3

Harmonic vibrations (cm^-1): 46, 69, 78, 91, 97, 116, 168, 185, 196, 223, 265, 302, 328, 368, 404, 411, 497, 548, 586, 677, 773, 781, 942, 950, 1042, 1084, 1087, 1093, 1132, 1152, 1186, 1188, 1189, 1196, 1218, 1229, 1260, 1275, 1306, 1336, 1404, 1470, 1475, 1481, 1486, 1492, 1498, 1509, 1514, 1521, 1524, 1528, 2298, 3030, 3032, 3052, 3075, 3084, 3103, 3116, 3122, 3132, 3140, 3149, 3158, 3160
Zero-point energy: 530.1 kJ/mol
Entropy at 298.15 K (vibrations below 60 cm^-1 counted as 60): 478.1 J/(mol K)
Rotational constants (GHz): 1.568, 0.663, 0.639